A distorted molecule: calculated positions (Å) and forces (meV/Å, ±9); atoms in the order of the SMILES, hydrogens last

## C#CC[C@H]1CC[C@@H](N(C)C)C1=O

Energy above the relaxed shape: 532 meV

27
positions, forces
C -3.742 2.620 0.729 6107 -1807 626
C -2.548 2.275 0.851 -3366 1384 -392
C -1.131 1.910 0.982 -1234 -1621 597
C -1.035 0.361 1.140 334 -190 -2172
C -1.488 -0.454 -0.147 1218 628 648
C -0.563 -1.687 -0.107 585 218 182
C 0.844 -1.132 0.333 -3002 1654 -2385
N 1.440 -0.341 -0.761 281 -103 261
C 2.798 0.034 -0.348 -698 1349 -1287
C 1.467 -1.051 -2.037 315 -218 751
C 0.425 -0.088 1.335 -35 755 2072
O 1.111 0.354 2.251 -445 -478 -1061
H -4.705 2.894 0.625 -2452 672 -248
H -0.707 2.348 1.862 264 431 453
H -0.590 2.221 0.121 524 245 -719
H -1.644 0.028 1.969 77 15 412
H -1.282 0.151 -1.052 -240 -329 444
H -2.523 -0.736 -0.095 -427 35 -132
H -0.867 -2.344 0.706 -218 -151 -2
H -0.575 -2.274 -1.041 159 263 512
H 1.469 -1.862 0.691 1673 -1815 1051
H 3.211 0.717 -1.118 -135 -418 405
H 2.732 0.592 0.573 200 -64 323
H 3.441 -0.815 -0.261 578 -735 240
H 2.023 -1.999 -1.947 -372 -141 -58
H 0.463 -1.196 -2.426 126 -117 -20
H 2.034 -0.464 -2.728 180 536 -502